## Molecules in contact (calculated, gas phase, best geometry found, against the relaxed molecules far apart, from a machine-learned potential, ±0.4 kJ/mol)

pair: binding energy (kJ/mol) | closest contact
ethane (CC) with bromomethane (CBr): 6 | H···H 2.57 Å
O[C@@H]1C=C1S with chloromethane (CCl): 14 | H···H 2.56 Å
C/C(O)=C/CCl with chloroform (ClC(Cl)Cl): 23 | O···H 2.34 Å
CSSCN with toluene (Cc1ccccc1): 25 | H···H 2.45 Å
CNOC(C)=O with acetone (CC(C)=O): 26 | H···O 2.35 Å
N=CCC1CC1 with hydrogen cyanide (C#N): 27 | N···H 2.05 Å
CC(=O)NCCl with chlorobenzene (Clc1ccccc1): 32 | H···C 2.69 Å
C=CCC(=N)O with tetrahydrofuran (C1CCOC1): 37 | H···O 1.72 Å
CC(C=O)C=O with OC=O: 39 | O···H 1.77 Å
C[C@@H](O)/C=C/S with trimethylamine (CN(C)C): 40 | H···N 1.85 Å
cyanide ([C-]#N) with dimethylamine (CNC): 47 | N···H 1.99 Å
Oc1ccc[nH]1 with trimethylamine (CN(C)C): 50 | H···N 1.75 Å

13
CC and CBr, binding energy 6 kJ/mol
C -0.70 1.55 0.75
C -1.28 0.15 0.62
H 0.33 1.59 0.40
H -1.28 2.27 0.18
H -0.70 1.87 1.79
H -2.30 0.10 0.99
H -0.68 -0.58 1.17
H -1.30 -0.17 -0.43
C 1.47 -1.42 -1.24
Br 2.62 -0.78 0.19
H 1.20 -0.56 -1.84
H 0.60 -1.87 -0.78
H 2.03 -2.14 -1.81

14
O[C@@H]1C=C1S and CCl, binding energy 14 kJ/mol
O 0.66 -1.73 -2.03
C 0.40 -1.21 -0.75
C -0.62 -1.81 0.14
C -0.93 -0.65 -0.40
S -2.13 0.54 -0.68
H -0.15 -2.14 -2.36
H 1.31 -0.76 -0.38
H -0.92 -2.66 0.72
H -1.29 1.44 -1.21
C 0.70 1.74 1.53
Cl 1.14 2.39 -0.07
H 1.03 2.44 2.28
H -0.38 1.62 1.56
H 1.19 0.78 1.65

18
C/C(O)=C/CCl and ClC(Cl)Cl, binding energy 23 kJ/mol
C -0.90 -0.66 -2.17
C -0.62 -0.70 -0.71
O -1.12 0.40 -0.07
C 0.06 -1.66 -0.07
C 0.41 -1.60 1.37
Cl -1.06 -1.53 2.45
H -1.98 -0.63 -2.34
H -0.47 0.24 -2.60
H -0.48 -1.53 -2.66
H -1.19 0.21 0.88
H 0.37 -2.53 -0.64
H 0.96 -2.47 1.69
H 0.96 -0.70 1.62
Cl 0.55 2.21 2.26
C 0.92 2.62 0.59
Cl 2.20 1.59 -0.04
Cl 1.35 4.32 0.44
H 0.03 2.43 0.00